## Interaction energies, computed (gas phase, molecules kept rigid in the shapes that they have in contact, zero with the same shapes far apart, from a machine-learned potential, ±0.4 kJ/mol)

### C[C@@H]1C=CC1 and formamide (NC=O), C···H

distance (Å): interaction energy (kJ/mol)
2.08: -10
2.28: -17
2.48: -19
2.68: -18
2.88: -16
3.18: -13
3.48: -9
3.98: -6
4.48: -3
5.48: -1
6.48: -1
8.48: 0

### dimethylamine (CNC) and acetic acid (CC(=O)O), N···H

1.30: -17
1.50: -54
1.70: -62
1.90: -58
2.10: -49
2.40: -36
2.70: -26
3.20: -14
3.70: -8
4.70: -3
5.70: -1
7.70: 0

### C=CCC(=C)O and ethanol (CCO), H···O

1.44: -11
1.64: -32
1.84: -37
2.04: -35
2.24: -30
2.54: -23
2.84: -17
3.34: -10
3.84: -6
4.84: -3
5.84: -1
7.84: 0

### C/N=C/CO and acetonitrile (CC#N), C···C

2.89: -13
3.09: -21
3.29: -23
3.49: -22
3.69: -20
3.99: -16
4.29: -13
4.79: -9
5.29: -6
6.29: -3
7.29: -2
9.29: -1

### CBO and toluene (Cc1ccccc1), H···C

2.09: -11
2.29: -19
2.49: -20
2.69: -19
2.89: -17
3.19: -14
3.49: -11
3.99: -7
4.49: -5
5.49: -2
6.49: -1
8.49: 0

### C=C/C=C/CC and ethane (CC), C···C

3.19: -4
3.39: -8
3.59: -8
3.79: -8
3.99: -7
4.29: -5
4.59: -4
5.09: -2
5.59: -1
6.59: -1
7.59: 0
9.59: 0